**Computed conformers (isolated molecules, atoms numbered as in the SMILES, hydrogens last, ±0.1 kcal/mol)**

CC(=O)OC=C=CCCF

{"conformer": "1", "shape": "C1-C2-O4-C5 179°; C2-O4-C5-C6 178°; C6-C7-C8-C9 118°; C7-C8-C9-F10 62°", "delta_e_kcal_per_mol": 0.00}
{"conformer": "2", "shape": "C1-C2-O4-C5 179°; C2-O4-C5-C6 177°; C6-C7-C8-C9 -118°; C7-C8-C9-F10 -62°", "delta_e_kcal_per_mol": 0.02}
{"conformer": "3", "shape": "C1-C2-O4-C5 -179°; C2-O4-C5-C6 -177°; C6-C7-C8-C9 123°; C7-C8-C9-F10 62°", "delta_e_kcal_per_mol": 0.03}
{"conformer": "4", "shape": "C1-C2-O4-C5 -179°; C2-O4-C5-C6 180°; C6-C7-C8-C9 -112°; C7-C8-C9-F10 -175°", "delta_e_kcal_per_mol": 0.39}

CC(=O)[C@H]1CCN(CN)C1

{"conformer": "1", "shape": "C1-C2-C4-C5 172°; C6-N7-C8-N9 -69°; N7-C8-N9-H21 -51°", "delta_e_kcal_per_mol": 0.00}
{"conformer": "2", "shape": "C1-C2-C4-C5 173°; C6-N7-C8-N9 -176°; N7-C8-N9-H21 -172°", "delta_e_kcal_per_mol": 0.34}
{"conformer": "3", "shape": "C1-C2-C4-C5 82°; C6-N7-C8-N9 -70°; N7-C8-N9-H21 67°", "delta_e_kcal_per_mol": 0.38}
{"conformer": "4", "shape": "C1-C2-C4-C5 168°; C6-N7-C8-N9 62°; N7-C8-N9-H21 63°", "delta_e_kcal_per_mol": 0.66}
{"conformer": "5", "shape": "C1-C2-C4-C5 -70°; C6-N7-C8-N9 174°; N7-C8-N9-H21 68°", "delta_e_kcal_per_mol": 0.80}

CO[C@](O)([SiH3])CC(N)=O

{"conformer": "1", "shape": "C1-O2-C3-O4 60°; O2-C3-O4-H13 78°; O2-C3-C6-C7 -60°; C3-C6-C7-N8 123°; C6-C7-N8-H19 -16°; hydrogen bond O4-H···O9 1.89 Å", "delta_e_kcal_per_mol": 0.00}
{"conformer": "2", "shape": "C1-O2-C3-O4 -55°; O2-C3-O4-H13 96°; O2-C3-C6-C7 -77°; C3-C6-C7-N8 139°; C6-C7-N8-H19 -1°; hydrogen bond O4-H···O9 1.83 Å", "delta_e_kcal_per_mol": 2.84}
{"conformer": "3", "shape": "C1-O2-C3-O4 65°; O2-C3-O4-H13 68°; O2-C3-C6-C7 70°; C3-C6-C7-N8 -65°; C6-C7-N8-H19 172°; hydrogen bond N8-H···O2 2.13 Å", "delta_e_kcal_per_mol": 2.94}
{"conformer": "4", "shape": "C1-O2-C3-O4 59°; O2-C3-O4-H13 149°; O2-C3-C6-C7 -172°; C3-C6-C7-N8 -139°; C6-C7-N8-H19 -177°; hydrogen bond O4-H···O9 1.84 Å", "delta_e_kcal_per_mol": 2.95}